**Vibrations (computed, isolated molecules, harmonic)**

COC(=O)[C@@H]1COC(=O)[C@H]1CC(=O)O, C8H10O6:

Vibrational wavenumbers, cm⁻¹: 27, 41, 50, 94, 109, 116, 148, 167, 186, 228, 269, 303, 329, 398, 444, 501, 544, 586, 617, 660, 681, 712, 759, 779, 825, 856, 923, 946, 1010, 1048, 1069, 1081, 1094, 1163, 1172, 1186, 1188, 1210, 1220, 1243, 1257, 1300, 1318, 1328, 1364, 1391, 1426, 1437, 1460, 1482, 1498, 1508, 1530, 1792, 1813, 1855, 3048, 3054, 3069, 3071, 3101, 3116, 3153, 3155, 3186, 3769
Zero-point energy: 487 kJ/mol
Entropy at 298.15 K (vibrations below 60 cm^-1 counted as 60): 491.7 J/(mol K)
Rotational constants (GHz): 1.021, 0.480, 0.385

NNc1cc(O[C@@H]2CC[C@@H]2C=O)ccc1C(=O)Oc1ccccc1, C18H18N2O4:

Vibrational wavenumbers, cm⁻¹: 14, 21, 27, 41, 51, 64, 81, 88, 104, 111, 143, 180, 193, 209, 226, 242, 259, 278, 306, 308, 332, 389, 414, 418, 429, 468, 507, 534, 565, 574, 603, 622, 631, 640, 658, 677, 701, 707, 712, 755, 770, 773, 777, 814, 817, 837, 842, 867, 886, 899, 932, 938, 953, 970, 970, 982, 985, 1003, 1020, 1020, 1043, 1061, 1066, 1093, 1094, 1120, 1137, 1151, 1172, 1178, 1183, 1206, 1232, 1243, 1252, 1264, 1267, 1272, 1289, 1295, 1321, 1325, 1338, 1347, 1356, 1372, 1392, 1418, 1470, 1480, 1490, 1500, 1504, 1530, 1556, 1624, 1645, 1648, 1661, 1699, 1745, 1772, 2946, 3054, 3072, 3086, 3091, 3147, 3159, 3187, 3195, 3205, 3211, 3216, 3217, 3233, 3239, 3483, 3550, 3582
Zero-point energy: 879 kJ/mol
Entropy at 298.15 K (vibrations below 60 cm^-1 counted as 60): 645.3 J/(mol K)
Rotational constants (GHz): 0.500, 0.096, 0.087